## Computed reaction thermochemistry (isolated molecules, 298.15 K, ±4 kJ/mol)

| reaction | type | ΔH (kJ/mol) |
| --- | --- | --- |
| CC(=O)C(C)C(=O)NCC(=O)O + C -> CC(=O)C(C)C + O=CNCC(=O)O | exchange of groups with methane | 37 |
| CC(=O)C(C)C(=O)NCC(=O)O + NO -> CC(=NO)C(C)C(=O)NCC(=O)O + O | oxime formation | -43 |
| CC(=O)C(C)C(=O)NCC(=O)O + C#N -> CC(C(=O)NCC(=O)O)C(C)(O)C#N | addition of hydrogen cyanide to the carbonyl group | -56 |
| CC(=O)C(C)C(=O)NCC(=O)O + CN -> CNC(=O)CNC(=O)C(C)C(C)=O + O | condensation of the acid with methylamine | -31 |
| CC(=O)C(CC1CC1)C(=O)NCC(F)(F)F + ClCl -> CC(=O)C(CC1CC1)C(=O)NC(Cl)C(F)(F)F + Cl | chlorination of a saturated carbon | -108 |
| CC(=O)C(CC1CC1)C(=O)NCC(F)(F)F + C#N -> CC(O)(C#N)C(CC1CC1)C(=O)NCC(F)(F)F | addition of hydrogen cyanide to the carbonyl group | -46 |
| CC(=O)C(CC1CC1)C(=O)NCC(F)(F)F + [H][H] -> CC(O)C(CC1CC1)C(=O)NCC(F)(F)F | hydrogenation of the C=O bond | -63 |
| CC(=O)C(CC1CC1)C(=O)NCC(F)(F)F + [H][H] -> CC(=O)C(CC(C)C)C(=O)NCC(F)(F)F | opening of the three-membered ring with hydrogen | -154 |
| CC(=O)C(CCO)C(=O)NCC(C)C + O -> CC(=O)C(CCO)C(=O)O + CC(C)CN | hydrolysis of the C(=O)-N bond | 49 |
| CC(=O)C(CCO)C(=O)NCC(C)C + ClCl -> CC(=O)C(CCO)C(=O)NCC(C)(C)Cl + Cl | chlorination of a saturated carbon | -135 |
| CC(=O)C(CCO)C(=O)NCC(C)C + CO -> COC(C)(O)C(CCO)C(=O)NCC(C)C | addition of methanol to the carbonyl group | -19 |
| CC(=O)C(CCO)C(=O)NCC(C)C + [H][H] -> CC(C)CNC(=O)C(CCO)C(C)O | hydrogenation of the C=O bond | -53 |
| CC(=O)C(CS(C)(=O)=O)C(=O)NCN + NO -> CC(=NO)C(CS(C)(=O)=O)C(=O)NCN + O | oxime formation | -34 |
| CC(=O)C(CS(C)(=O)=O)C(=O)NCN + ClCl -> CC(=O)C(CS(C)(=O)=O)C(=O)NC(N)Cl + Cl | chlorination of a saturated carbon | -132 |
| CC(=O)C(CS(C)(=O)=O)C(=O)NCN + [H][H] -> CC(O)C(CS(C)(=O)=O)C(=O)NCN | hydrogenation of the C=O bond | -59 |
| CC(=O)C(CS(C)(=O)=O)C(=O)NCN + O -> CC(O)(O)C(CS(C)(=O)=O)C(=O)NCN | hydration of the carbonyl group | -28 |
| CC(=O)C(CS)C(=O)NCC#N + O -> CC(O)(O)C(CS)C(=O)NCC#N | hydration of the carbonyl group | -21 |
| CC(=O)C(CS)C(=O)NCC#N + [H][H] -> CC(O)C(CS)C(=O)NCC#N | hydrogenation of the C=O bond | -68 |
| CC(=O)C(CS)C(=O)NCC#N + O -> CC(=O)C(CS)C(=O)O + N#CCN | hydrolysis of the C(=O)-N bond | 26 |
| CC(=O)C(CS)C(=O)NCC#N + ClCl -> CC(=O)C(Cl)(CS)C(=O)NCC#N + Cl | chlorination of a saturated carbon | -111 |
| CC(=O)CC(C(N)=O)C(=O)NCC(C)C + CN -> CN=C(C)CC(C(N)=O)C(=O)NCC(C)C + O | imine formation with methylamine | -3 |
| CC(=O)CC(C(N)=O)C(=O)NCC(C)C + C -> CC(=O)CC(C)C(N)=O + CC(C)CNC=O | exchange of groups with methane | 49 |
| CC(=O)CC(C(N)=O)C(=O)NCC(C)C + O -> CC(=O)CC(C(N)=O)C(=O)O + CC(C)CN | hydrolysis of the C(=O)-N bond | 41 |
| CC(=O)CC(C(N)=O)C(=O)NCC(C)C + ClCl -> CC(=O)CC(C(N)=O)C(=O)NCC(C)(C)Cl + Cl | chlorination of a saturated carbon | -141 |
| CC(=O)CNC(=O)C(CN)N(C)C + C -> CC(=O)CNC=O + CC(CN)N(C)C | exchange of groups with methane | 38 |
| CC(=O)CNC(=O)C(CN)N(C)C + CN -> CN=C(C)CNC(=O)C(CN)N(C)C + O | imine formation with methylamine | -1 |
| CC(=O)CNC(=O)C(CN)N(C)C + NO -> CC(CNC(=O)C(CN)N(C)C)=NO + O | oxime formation | -47 |
| CC(=O)CNC(=O)C(CN)N(C)C + C -> CC(=O)CNC(C)=O + CN(C)CCN | exchange of groups with methane | 16 |
| CC(=O)NC(CC(C)C)C(=O)NCN + ClCl -> CC(=O)NC(C(=O)NCN)C(Cl)C(C)C + Cl | chlorination of a saturated carbon | -132 |
| CC(=O)NC(CC(C)C)C(=O)NCN + C -> CC + CCCC(NC(C)=O)C(=O)NCN | exchange of groups with methane | 11 |
| CC(=O)NC(CC(C)C)C(=O)NCN + O -> CC(=O)NC(CC(C)C)C(=O)O + NCN | hydrolysis of the C(=O)-N bond | 32 |
| CC(=O)NC(CC(C)C)C(=O)NCN + ClCl -> CC(=O)NC(Cl)(CC(C)C)C(=O)NCN + Cl | chlorination of a saturated carbon | -115 |
| CC(=O)NC(CC(F)(F)F)C(=O)NCC(C)(C)C + C -> CC(=O)NC(C)CC(F)(F)F + CC(C)(C)CNC=O | exchange of groups with methane | 47 |
| CC(=O)NC(CC(F)(F)F)C(=O)NCC(C)(C)C + O -> CC(=O)O + CC(C)(C)CNC(=O)C(N)CC(F)(F)F | hydrolysis of the C(=O)-N bond | 24 |
| CC(=O)NC(CC(F)(F)F)C(=O)NCC(C)(C)C + C -> CC(C)(C)C + CNC(=O)C(CC(F)(F)F)NC(C)=O | exchange of groups with methane | 24 |
| CC(=O)NC(CC(F)(F)F)C(=O)NCC(C)(C)C + ClCl -> CC(=O)NC(CC(F)(F)F)C(=O)NC(Cl)C(C)(C)C + Cl | chlorination of a saturated carbon | -129 |
| CC(=O)NC(CO)C(=O)NCN(C)C -> CC(=O)NC(C=O)C(=O)NCN(C)C + [H][H] | loss of hydrogen from the alcohol | 94 |
| CC(=O)NC(CO)C(=O)NCN(C)C + ClCl -> CC(=O)NC(CO)C(=O)NC(Cl)N(C)C + Cl | chlorination of a saturated carbon | -118 |
| CC(=O)NC(CO)C(=O)NCN(C)C + ClCl -> CC(=O)NC(Cl)(CO)C(=O)NCN(C)C + Cl | chlorination of a saturated carbon | -101 |
| CC(=O)NC(CO)C(=O)NCN(C)C + C -> CC(=O)NCC(=O)NCN(C)C + CCO | exchange of groups with methane | 45 |
| CC(=O)NCC(C#N)C(=O)NCC(C)(C)C + O -> CC(=O)O + CC(C)(C)CNC(=O)C(C#N)CN | hydrolysis of the C(=O)-N bond | 24 |
| CC(=O)NCC(C#N)C(=O)NCC(C)(C)C + ClCl -> CC(=O)NC(Cl)C(C#N)C(=O)NCC(C)(C)C + Cl | chlorination of a saturated carbon | -125 |
| CC(=O)NCC(C#N)C(=O)NCC(C)(C)C + O -> CC(=O)NCC(C(N)=O)C(=O)NCC(C)(C)C | addition of water to the C≡N bond | -112 |
| CC(=O)NCC(C#N)C(=O)NCC(C)(C)C + ClCl -> CC(=O)NCC(C#N)C(=O)NCC(C)(C)CCl + Cl | chlorination of a saturated carbon | -117 |